Acidities (calculated, gas phase, 298.15 K, ±2 kJ/mol):

**ONc1cccc(B(O)O)c1**

ion formed: atom, deprotonation enthalpy (kJ/mol)
[O-]B(O)c1cccc(NO)c1: O, 1462
O[N-]c1cccc(B(O)O)c1: N, 1501
[O-]Nc1cccc(B(O)O)c1: O, 1513

**CCc1nc(C(N)=O)cs1**

CCc1nc(C([NH-])=O)cs1: N, 1511

**CCc1cc(N)[nH]n1**

CCc1cc(N)[n-]n1: N, 1479
CCc1cc([NH-])[nH]n1: N, 1510

**NC(Cc1ccccc1)Cc1ccccc1**

[NH-]C(Cc1ccccc1)Cc1ccccc1: N, 1617

**CC(=O)OC=CN(C)CCc1ccccc1**

[CH2-]C(=O)OC=CN(C)CCc1ccccc1: C, 1518